# Computed reaction thermochemistry (isolated molecules, 298.15 K, ±0.03 eV)

reaction: type | heat of reaction (eV) | Gibbs energy of reaction (eV)
COc1ccc(C(CCC(C)=O)OC(C)=O)cc1 + methylamine (CN) → CN=C(C)CCC(OC(C)=O)c1ccc(OC)cc1 + water (O): imine formation with methylamine | 0.003 | 0.063
COc1ccc(C(CCC(C)=O)OC(C)=O)cc1 + chlorine (ClCl) → CC(=O)CCC(OC(C)=O)c1ccc(OCCl)cc1 + hydrogen chloride (Cl): chlorination of a saturated carbon | -1.309 | -1.267
CP(C)(=O)CC#N + methane (C) → acetonitrile (CC#N) + trimethylphosphine oxide (CP(C)(C)=O): exchange of groups with methane | 0.009 | -0.017
CP(C)(=O)CC#N + chlorine (ClCl) → CP(=O)(CCl)CC#N + hydrogen chloride (Cl): chlorination of a saturated carbon | -0.960 | -0.933